Computed dissociation curves (isolated molecules, molecules kept rigid in the shapes that they have in contact, zero with the same shapes far apart, from a machine-learned potential, ±0.4 kJ/mol):

C[P@@H]N(C)C and thiophene, c1ccsc1, N···S

distance (Å),interaction energy (kJ/mol)
2.77,-8.7
2.97,-16.1
3.17,-17.9
3.37,-16.9
3.57,-14.9
3.87,-11.6
4.17,-8.6
4.67,-5.2
5.17,-3.2
6.17,-1.2
7.17,-0.6
9.17,-0.2

CSNC(N)=O and dimethylamine, CNC, H···N

distance (Å),interaction energy (kJ/mol)
1.48,-16.0
1.68,-39.6
1.88,-45.0
2.08,-42.2
2.28,-36.5
2.58,-27.2
2.88,-19.5
3.38,-10.9
3.88,-6.2
4.88,-2.2
5.88,-0.8
7.88,-0.1